Calculated positions (Å), relaxed molecules. Atoms in no particular order

21
C7H11ClO2
C -0.67 -1.11 1.04
H 1.98 2.22 0.54
H 1.42 1.12 1.81
C 1.28 0.72 -1.44
H -1.13 -0.28 1.57
C -2.94 -1.44 -0.03
C 1.13 1.95 1.17
C 0.18 0.50 -0.45
C -1.67 -1.80 0.16
O -0.01 1.61 0.39
H -1.32 -2.66 -0.40
H -0.27 -1.82 1.76
C 2.26 -0.14 -1.69
H 2.33 -1.08 -1.16
H 3.01 0.08 -2.44
H 0.84 2.79 1.78
O 0.45 -0.67 0.28
H -0.78 0.40 -0.97
Cl -3.68 -0.08 0.74
H -3.61 -1.97 -0.69
H 1.21 1.65 -1.98

Bonds of each atom but hydrogen, with their lengths:
C1: H5 1.09, C9 1.50, H12 1.09, O17 1.42
C4: C8 1.50, C13 1.33, H21 1.08
C6: C9 1.33, Cl19 1.73, H20 1.08
C7: H2 1.09, H3 1.09, O10 1.42, H16 1.08
C8: C4 1.50, O10 1.40, O17 1.41, H18 1.10
C9: C1 1.50, C6 1.33, H11 1.08
O10: C7 1.42, C8 1.40
C13: C4 1.33, H14 1.08, H15 1.08
O17: C1 1.42, C8 1.41
Cl19: C6 1.73

Double bonds: C4=C13, C6=C9

SMILES: C=C[C@H](OC)OC/C=C\Cl

Atoms in the order of the SMILES: C13, C4, C8, O10, C7, O17, C1, C9, C6, Cl19


20
C6H11FOSi
Si 0.62 -0.52 -2.30
C 0.11 0.33 -0.69
H 0.01 1.44 1.66
H 0.95 -2.95 0.96
C -0.65 2.49 -0.07
H -1.44 -2.07 1.33
H 1.01 0.50 -0.08
H 1.52 -1.28 0.96
H 1.51 0.36 -3.08
C -0.89 -0.51 0.05
H 1.32 -1.76 -1.94
O -0.45 1.59 -1.07
H -0.59 -0.84 -3.08
H -0.59 3.18 1.88
C 0.74 -1.95 1.32
H -1.92 -0.29 -0.20
F 0.81 -1.98 2.71
C -0.62 -1.51 0.90
C -0.38 2.35 1.22
H -1.06 3.41 -0.48

Bonds of each atom but hydrogen, with their lengths:
Si1: C2 1.89, H9 1.47, H11 1.47, H13 1.47
C2: Si1 1.89, H7 1.10, C10 1.50, O12 1.43
C5: O12 1.36, C19 1.33, H20 1.09
C10: C2 1.50, H16 1.08, C18 1.34
O12: C2 1.43, C5 1.36
C15: H4 1.08, H8 1.09, F17 1.39, C18 1.49
F17: C15 1.39
C18: H6 1.08, C10 1.34, C15 1.49
C19: H3 1.08, C5 1.33, H14 1.08

Double bonds: C5=C19, C10=C18

SMILES: C=CO[C@H]([SiH3])/C=C\CF

Atoms in the order of the SMILES: C19, C5, O12, C2, Si1, C10, C18, C15, F17


21
C10H9FO
H 0.90 3.07 0.87
C 0.66 0.01 -0.62
C 1.19 2.12 0.46
C 2.53 1.76 0.45
C 2.96 0.56 -0.08
H -2.10 -1.94 -1.43
F 3.43 2.60 0.97
H -0.78 1.52 -0.11
H -0.52 -0.47 1.30
C -1.52 -1.31 -0.78
H 0.00 -1.33 -2.19
C -2.16 -1.04 0.50
H -4.06 -1.68 -0.13
H -3.94 -1.10 1.63
H 2.34 -1.25 -1.05
C 2.02 -0.31 -0.62
C 0.26 1.24 -0.09
H 4.01 0.32 -0.07
C -0.31 -0.92 -1.23
C -3.47 -1.29 0.68
O -1.44 -0.57 1.55

Bonds of each atom but hydrogen, with their lengths:
C2: C16 1.40, C17 1.40, C19 1.48
C3: H1 1.07, C4 1.39, C17 1.39
C4: C3 1.39, C5 1.38, F7 1.34
C5: C4 1.38, C16 1.39, H18 1.08
F7: C4 1.34
C10: H6 1.08, C12 1.46, C19 1.35
C12: C10 1.46, C20 1.35, O21 1.36
C16: C2 1.40, C5 1.39, H15 1.08
C17: C2 1.40, C3 1.39, H8 1.08
C19: C2 1.48, C10 1.35, H11 1.09
C20: C12 1.35, H13 1.08, H14 1.08
O21: H9 0.96, C12 1.36

Double bonds: C10=C19, C12=C20
Aromatic bonds: C2:C16, C2:C17, C3:C4, C3:C17, C4:C5, C5:C16

SMILES: C=C(O)/C=C\c1ccc(F)cc1

Atoms in the order of the SMILES: C20, C12, O21, C10, C19, C2, C16, C5, C4, F7, C3, C17


31
C12H14N2O3
H 1.80 -3.02 2.46
H 2.09 -0.19 -2.45
H -0.18 0.81 2.83
O 1.04 -2.24 -0.31
C 1.16 -0.62 -2.07
C 1.36 -1.12 -0.66
O -3.60 1.87 -3.14
H 2.00 0.85 -0.10
H -1.36 -1.05 1.14
H -1.95 2.91 -1.77
N -3.52 0.88 -2.43
H -3.01 -1.09 -0.72
C -0.73 0.97 0.75
H 3.02 -2.08 1.61
C -2.55 0.91 -1.33
C -0.89 2.07 -0.08
H -0.30 2.96 0.09
H 3.05 -0.46 0.43
C -1.50 -0.18 0.52
H 0.82 1.92 1.87
C -1.81 2.06 -1.12
O -4.18 -0.14 -2.58
C 2.00 -0.15 0.32
C 0.30 0.96 1.86
C 2.38 -2.10 2.49
H 2.99 -2.12 3.39
C 1.31 -0.15 1.67
H 0.83 -1.43 -2.71
C -2.42 -0.21 -0.52
N 1.45 -0.99 2.61
H 0.42 0.17 -2.05

Bonds of each atom but hydrogen, with their lengths:
O4: C6 1.22
C5: H2 1.09, C6 1.51, H28 1.08, H31 1.08
C6: O4 1.22, C5 1.51, C23 1.52
O7: N11 1.22
N11: O7 1.22, C15 1.47, O22 1.22
C13: C16 1.39, C19 1.40, C24 1.51
C15: N11 1.47, C21 1.38, C29 1.39
C16: C13 1.39, H17 1.08, C21 1.39
C19: H9 1.08, C13 1.40, C29 1.39
C21: H10 1.08, C15 1.38, C16 1.39
O22: N11 1.22
C23: C6 1.52, H8 1.08, H18 1.10, C27 1.52
C24: H3 1.09, C13 1.51, H20 1.09, C27 1.51
C25: H1 1.09, H14 1.09, H26 1.09, N30 1.45
C27: C23 1.52, C24 1.51, N30 1.27
C29: H12 1.08, C15 1.39, C19 1.39
N30: C25 1.45, C27 1.27

Double bonds: O4=C6, N11=O22, C27=N30
Aromatic bonds: C13:C16, C13:C19, C15:C21, C15:C29, C16:C21, C19:C29

SMILES: C/N=C(\CC(C)=O)Cc1ccc([N+](=O)[O-])cc1

Atoms in the order of the SMILES: C25, N30, C27, C23, C6, C5, O4, C24, C13, C19, C29, C15, N11, O22, O7, C21, C16